## Conformers of N[C@@]12CC[C@@H](Nc3cnncn3)C[C@@H]1CO[C@@H]2/C=N/O/C=N/O (calculated, gas phase, atoms numbered as in the SMILES, hydrogens last, machine-learned potential, ±0.1 kcal/mol)

conformer: shape | relative energy (kcal/mol)
1: H24-N1-C2-C3 -179°; C4-C5-N6-C7 -160°; C5-N6-C7-C8 -174°; O16-C17-C18-N19 159°; C18-N19-O20-C21 -120°; N1 on C2 axial; C17 on C2 equatorial; N6 on C5 equatorial; C15 on C14 axial | 0.00
2: H24-N1-C2-C3 61°; C4-C5-N6-C7 -78°; C5-N6-C7-C8 173°; O16-C17-C18-N19 146°; C18-N19-O20-C21 166°; N1 on C2 axial; C17 on C2 equatorial; N6 on C5 equatorial; C15 on C14 axial | 1.06
3: H24-N1-C2-C3 64°; C4-C5-N6-C7 -165°; C5-N6-C7-C8 11°; O16-C17-C18-N19 151°; C18-N19-O20-C21 177°; N1 on C2 axial; C17 on C2 equatorial; N6 on C5 equatorial; C15 on C14 axial | 1.99
4: H24-N1-C2-C3 -56°; C4-C5-N6-C7 63°; C5-N6-C7-C8 180°; O16-C17-C18-N19 146°; C18-N19-O20-C21 179°; N1 on C2 axial; C17 on C2 equatorial; N6 on C5 equatorial; C15 on C14 axial | 2.94
5: H24-N1-C2-C3 -54°; C4-C5-N6-C7 -78°; C5-N6-C7-C8 -174°; O16-C17-C18-N19 146°; C18-N19-O20-C21 177°; N1 on C2 equatorial; C17 on C2 axial; N6 on C5 axial; C15 on C14 equatorial | 3.20